# Proton affinities (computed, gas phase, 298.15 K, ±0.4 kcal/mol)

## C#CCC(=O)OC

| ion formed | atom | proton affinity (kcal/mol) |
| --- | --- | --- |
| C#CCC(=[OH+])OC | O | 199.2 |
| C#CCC(=O)[OH+]C | O | 179.2 |

## C#CCC=O

| ion formed | atom | proton affinity (kcal/mol) |
| --- | --- | --- |
| C#CCC=[OH+] | O | 187.4 |